# Bond strengths, calculated (gas phase, 298.15 K, some bonds left out, ±2 kJ/mol)

## Cc1cnc(C(F)(F)F)nc1

| bond | radicals formed | bond dissociation enthalpy (kJ/mol) |
| --- | --- | --- |
| C-H | [CH2]c1cnc(C(F)(F)F)nc1 + [H] | 378.9 |
| C-C | Cc1cn[c]nc1 + F[C](F)F | 434.8 |
| C-C | [CH3] + FC(F)(F)c1nc[c]cn1 | 445.5 |
| C-H | Cc1[c]nc(C(F)(F)F)nc1 + [H] | 447.8 |
| C-F | Cc1cnc([C](F)F)nc1 + [F] | 493.6 |

## O=C(Cc1ccncc1)OO

| bond | radicals formed | bond dissociation enthalpy (kJ/mol) |
| --- | --- | --- |
| O-O | [O]C(=O)Cc1ccncc1 + [OH] | 192.3 |
| C-O | O=[C]Cc1ccncc1 + [O]O | 343.6 |
| C-H | O=C([CH]c1ccncc1)OO + [H] | 358.9 |
| O-H | [O]OC(=O)Cc1ccncc1 + [H] | 406.4 |
| C-C | [CH2]C(=O)OO + [c]1ccncc1 | 407.7 |
| C-H | O=C(Cc1c[c]ncc1)OO + [H] | 449.8 |
| C-H | O=C(Cc1[c]cncc1)OO + [H] | 475.1 |

## Cc1ncnc2ccc(Cl)cc12

| bond | radicals formed | bond dissociation enthalpy (kJ/mol) |
| --- | --- | --- |
| C-H | [CH2]c1ncnc2ccc(Cl)cc12 + [H] | 384.4 |
| C-Cl | Cc1ncnc2cc[c]cc12 + [Cl] | 404.9 |
| C-C | [CH3] + Clc1ccc2ncn[c]c2c1 | 416.1 |
| C-H | Cc1n[c]nc2ccc(Cl)cc12 + [H] | 454.9 |
| C-H | Cc1ncnc2ccc(Cl)[c]c12 + [H] | 476.7 |
| C-H | Cc1ncnc2c[c]c(Cl)cc12 + [H] | 478.7 |
| C-H | Cc1ncnc2[c]cc(Cl)cc12 + [H] | 482.8 |

## COCc1ccc(S(C)=O)cc1

| bond | radicals formed | bond dissociation enthalpy (kJ/mol) |
| --- | --- | --- |
| C-S | COCc1ccc([S]=O)cc1 + [CH3] | 214.0 |
| C-S | COCc1cc[c]cc1 + C[S]=O | 276.5 |
| C-O | C[O] + [CH2]c1ccc(S(C)=O)cc1 | 303.9 |
| C-H | CO[CH]c1ccc(S(C)=O)cc1 + [H] | 345.4 |
| C-O | [CH3] + CS(=O)c1ccc(C[O])cc1 | 350.8 |
| C-H | [CH2]OCc1ccc(S(C)=O)cc1 + [H] | 405.4 |
| C-C | [CH2]OC + CS(=O)c1cc[c]cc1 | 416.2 |
| C-H | [CH2]S(=O)c1ccc(COC)cc1 + [H] | 428.2 |
| C-H | COCc1c[c]c(S(C)=O)cc1 + [H] | 470.8 |
| C-H | COCc1[c]cc(S(C)=O)cc1 + [H] | 471.3 |

## C=CC(O)NC(=O)c1ccccc1

| bond | radicals formed | bond dissociation enthalpy (kJ/mol) |
| --- | --- | --- |
| C-H | C=C[C](O)NC(=O)c1ccccc1 + [H] | 326.1 |
| C-O | C=C[CH]NC(=O)c1ccccc1 + [OH] | 337.6 |
| C-N | C=C[CH]O + [NH]C(=O)c1ccccc1 | 340.9 |
| C-C | [CH]=C + O=C(N[CH]O)c1ccccc1 | 396.7 |
| C-N | C=CC([NH])O + O=[C]c1ccccc1 | 412.1 |
| C-C | C=CC(O)N[C]=O + [c]1ccccc1 | 430.0 |
| N-H | C=CC(O)[N]C(=O)c1ccccc1 + [H] | 453.0 |
| O-H | C=CC([O])NC(=O)c1ccccc1 + [H] | 457.6 |
| C-H | C=[C]C(O)NC(=O)c1ccccc1 + [H] | 463.1 |
| C-H | C=CC(O)NC(=O)c1[c]cccc1 + [H] | 465.6 |
| C-H | [CH]=CC(O)NC(=O)c1ccccc1 + [H] | 465.7 |
| C-H | C=CC(O)NC(=O)c1cc[c]cc1 + [H] | 472.4 |
| C-H | C=CC(O)NC(=O)c1c[c]ccc1 + [H] | 472.6 |

## COC(=O)CNC(=O)C(N)C=O

| bond | radicals formed | bond dissociation enthalpy (kJ/mol) |
| --- | --- | --- |
| C-C | COC(=O)CN[C]=O + N[CH]C=O | 276.6 |
| C-C | COC(=O)CNC(=O)[CH]N + [CH]=O | 301.5 |
| C-H | COC(=O)CNC(=O)[C](N)C=O + [H] | 316.7 |
| C-N | COC(=O)CNC(=O)[CH]C=O + [NH2] | 334.0 |
| C-C | CO[C]=O + [CH2]NC(=O)C(N)C=O | 360.4 |
| C-O | [CH3] + NC(C=O)C(=O)NCC([O])=O | 373.3 |
| C-H | COC(=O)[CH]NC(=O)C(N)C=O + [H] | 379.6 |
| C-H | COC(=O)CNC(=O)C(N)[C]=O + [H] | 390.3 |
| C-N | [CH2]C(=O)OC + [NH]C(=O)C(N)C=O | 405.9 |
| C-H | [CH2]OC(=O)CNC(=O)C(N)C=O + [H] | 419.7 |
| C-O | C[O] + NC(C=O)C(=O)NC[C]=O | 422.7 |
| C-N | COC(=O)C[NH] + NC([C]=O)C=O | 424.9 |
| N-H | COC(=O)CNC(=O)C([NH])C=O + [H] | 429.0 |
| N-H | COC(=O)C[N]C(=O)C(N)C=O + [H] | 471.5 |

## CC(=O)C1CCN(C(=O)O)C1

| bond | radicals formed | bond dissociation enthalpy (kJ/mol) |
| --- | --- | --- |
| C-C | C[C]=O + O=C(O)N1C[CH]CC1 | 341.5 |
| C-C | [CH3] + O=[C]C1CCN(C(=O)O)C1 | 355.8 |
| C-H | CC(=O)[C]1CCN(C(=O)O)C1 + [H] | 372.6 |
| C-H | CC(=O)C1[CH]N(C(=O)O)CC1 + [H] | 381.4 |
| C-H | CC(=O)C1C[CH]N(C(=O)O)C1 + [H] | 388.6 |
| C-H | [CH2]C(=O)C1CCN(C(=O)O)C1 + [H] | 401.8 |
| C-N | CC(=O)C1CC[N]C1 + O=[C]O | 402.8 |
| C-H | CC(=O)C1[CH]CN(C(=O)O)C1 + [H] | 414.0 |
| C-O | CC(=O)C1CCN([C]=O)C1 + [OH] | 457.4 |
| O-H | CC(=O)C1CCN(C([O])=O)C1 + [H] | 457.7 |

## CC(=O)OCOC(=O)NCCO

| bond | radicals formed | bond dissociation enthalpy (kJ/mol) |
| --- | --- | --- |
| C-C | [CH2]NC(=O)OCOC(C)=O + [CH2]O | 344.3 |
| C-O | CC([O])=O + [CH2]OC(=O)NCCO | 378.7 |
| C-O | [CH2]OC(C)=O + [O]C(=O)NCCO | 380.4 |
| C-H | CC(=O)OCOC(=O)NC[CH]O + [H] | 393.7 |
| C-C | [CH3] + O=[C]OCOC(=O)NCCO | 396.6 |
| C-O | [CH2]CNC(=O)OCOC(C)=O + [OH] | 402.5 |
| C-H | CC(=O)OCOC(=O)N[CH]CO + [H] | 403.2 |
| C-O | C[C]=O + [O]COC(=O)NCCO | 405.4 |
| C-O | CC(=O)OC[O] + O=[C]NCCO | 405.6 |
| C-N | CC(=O)OCOC([NH])=O + [CH2]CO | 415.7 |
| C-H | [CH2]C(=O)OCOC(=O)NCCO + [H] | 420.9 |
| C-H | CC(=O)O[CH]OC(=O)NCCO + [H] | 426.8 |
| C-N | CC(=O)OCO[C]=O + [NH]CCO | 428.8 |
| O-H | CC(=O)OCOC(=O)NCC[O] + [H] | 442.9 |
| N-H | CC(=O)OCOC(=O)[N]CCO + [H] | 455.8 |